Electron affinities of radicals (computed, gas phase, 298.15 K, ±0.5 kcal/mol)

| radical | anion | electron affinity (kcal/mol) |
| --- | --- | --- |
| [CH2]C(=O)c1cc(C(N)=O)ccn1 | [CH2-]C(=O)c1cc(C(N)=O)ccn1 | 53.1 |
| CSc1cnccc1[S] | CSc1cnccc1[S-] | 70.6 |
| CC(=O)c1cc(C([NH])=O)ccn1 | CC(=O)c1cc(C([NH-])=O)ccn1 | 80.4 |